Calculated bond dissociation enthalpies (gas phase, 298.15 K, machine-learned potential, ±0.018 eV):

**CC(F)C1CCC1**

bond: radicals formed, bond dissociation enthalpy (eV)
- C-F: C[CH]C1CCC1 + [F] (fluorine atom), 4.979
- C-H: [CH2]C(F)C1CCC1 + [H] (hydrogen atom), 4.475
- C-H: CC(F)C1[CH]CC1 + [H] (hydrogen atom), 4.352
- C-H: CC(F)C1C[CH]C1 + [H] (hydrogen atom), 4.343
- C-H: CC(F)[C]1CCC1 + [H] (hydrogen atom), 4.307
- C-H: C[C](F)C1CCC1 + [H] (hydrogen atom), 4.228
- C-C: C[CH]F + [CH]1CCC1, 4.004
- C-C: [CH3] (methyl radical) + F[CH]C1CCC1, 3.962

**CC(F)C1CO1**

- C-F: C[CH]C1CO1 + [F] (fluorine atom), 4.819
- C-H: CC(F)C1[CH]O1 + [H] (hydrogen atom), 4.504
- C-H: [CH2]C(F)C1CO1 + [H] (hydrogen atom), 4.487
- C-H: CC(F)[C]1CO1 + [H] (hydrogen atom), 4.472
- C-H: C[C](F)C1CO1 + [H] (hydrogen atom), 4.202
- C-C: C[CH]F + [CH]1CO1, 4.176
- C-C: [CH3] (methyl radical) + F[CH]C1CO1, 3.957

**CC(F)CC#N**

- C-C: [CH2]C(C)F + [C]#N, 5.251
- C-F: C[CH]CC#N + [F] (fluorine atom), 4.981
- C-H: [CH2]C(F)CC#N + [H] (hydrogen atom), 4.493
- C-H: C[C](F)CC#N + [H] (hydrogen atom), 4.314
- C-H: CC(F)[CH]C#N + [H] (hydrogen atom), 4.112
- C-C: [CH3] (methyl radical) + N#CC[CH]F, 4.093
- C-C: C[CH]F + [CH2]C#N, 3.638

**CC(F)CC1CC1**

- C-F: C[CH]CC1CC1 + [F] (fluorine atom), 5.006
- C-H: CC(F)CC1[CH]C1 + [H] (hydrogen atom), 4.719
- C-H: CC(F)C[C]1CC1 + [H] (hydrogen atom), 4.613
- C-H: [CH2]C(F)CC1CC1 + [H] (hydrogen atom), 4.474
- C-C: [CH2]C(C)F + [CH]1CC1, 4.329
- C-H: C[C](F)CC1CC1 + [H] (hydrogen atom), 4.272
- C-H: CC(F)[CH]C1CC1 + [H] (hydrogen atom), 4.238
- C-C: [CH3] (methyl radical) + F[CH]CC1CC1, 4.015
- C-C: C[CH]F + [CH2]C1CC1, 3.841

**CC(F)CCCO**

- C-F: C[CH]CCCO + [F] (fluorine atom), 5.021
- O-H: CC(F)CCC[O] + [H] (hydrogen atom), 4.544
- C-H: [CH2]C(F)CCCO + [H] (hydrogen atom), 4.477
- C-H: CC(F)[CH]CCO + [H] (hydrogen atom), 4.290
- C-H: CC(F)C[CH]CO + [H] (hydrogen atom), 4.287
- C-H: C[C](F)CCCO + [H] (hydrogen atom), 4.264
- C-H: CC(F)CC[CH]O + [H] (hydrogen atom), 4.102
- C-O: [CH2]CCC(C)F + [OH] (hydroxyl radical), 4.100
- C-C: [CH3] (methyl radical) + OCCC[CH]F, 4.014
- C-C: C[CH]F + [CH2]CCO, 3.978
- C-C: [CH2]C(C)F + [CH2]CO, 3.953
- C-C: [CH2]CC(C)F + [CH2]O, 3.766

**CC(F)CCO**

- C-F: C[CH]CCO + [F] (fluorine atom), 5.021
- O-H: CC(F)CC[O] + [H] (hydrogen atom), 4.562
- C-H: [CH2]C(F)CCO + [H] (hydrogen atom), 4.486
- C-H: CC(F)[CH]CO + [H] (hydrogen atom), 4.375
- C-H: C[C](F)CCO + [H] (hydrogen atom), 4.275
- C-O: [CH2]CC(C)F + [OH] (hydroxyl radical), 4.114
- C-H: CC(F)C[CH]O + [H] (hydrogen atom), 4.073
- C-C: [CH3] (methyl radical) + OCC[CH]F, 4.033
- C-C: C[CH]F + [CH2]CO, 3.995
- C-C: [CH2]C(C)F + [CH2]O, 3.836

**CC(F)CCl**

- C-F: C[CH]CCl + [F] (fluorine atom), 4.875
- C-H: [CH2]C(F)CCl + [H] (hydrogen atom), 4.497
- C-H: CC(F)[CH]Cl + [H] (hydrogen atom), 4.268
- C-H: C[C](F)CCl + [H] (hydrogen atom), 4.180
- C-C: [CH3] (methyl radical) + F[CH]CCl, 3.969
- C-C: C[CH]F + [CH2]Cl, 3.864
- C-Cl: [CH2]C(C)F + [Cl] (chlorine atom), 3.678

**CC(F)CF**

- C-F: C[CH]CF + [F] (fluorine atom), 4.929
- C-F: [CH2]C(C)F + [F] (fluorine atom), 4.869
- C-H: [CH2]C(F)CF + [H] (hydrogen atom), 4.475
- C-H: CC(F)[CH]F + [H] (hydrogen atom), 4.326
- C-H: C[C](F)CF + [H] (hydrogen atom), 4.309
- C-C: [CH3] (methyl radical) + F[CH]CF, 3.996
- C-C: C[CH]F + [CH2]F, 3.979